Computed effects of one substituent (isolated molecules, 298.15 K, ±2 kJ/mol)

Bond dissociation enthalpy:

substituent	molecule	product	bond dissociation enthalpy (kJ/mol)
ethyl	CCCC(C)OC(=O)CS	[CH2]C(CCC)OC(=O)CS + [H]	430.7
fluoromethyl	CC(CCF)OC(=O)CS	[CH2]C(CCF)OC(=O)CS + [H]	431.1
4-fluorophenyl	CC(Cc1ccc(F)cc1)OC(=O)CS	[CH2]C(Cc1ccc(F)cc1)OC(=O)CS + [H]	431.6
carboxy	CC(CC(=O)O)OC(=O)CS	[CH2]C(CC(=O)O)OC(=O)CS + [H]	431.9
acetoxy	CC(=O)OCC(C)OC(=O)CS	[CH2]C(COC(C)=O)OC(=O)CS + [H]	433.8

substituent	molecule	product	bond dissociation enthalpy (kJ/mol)
hydroxymethyl	CC(C)CCCCCCO	[CH2]C(C)C + [CH2]CCCCO	368.2
H	CCCCCC(C)C	[CH2]CCC + [CH2]C(C)C	370.4
ethyl	CCCCCCCC(C)C	[CH2]CCCCC + [CH2]C(C)C	370.7
methylthio	CSCCCCCC(C)C	[CH2]CCCSC + [CH2]C(C)C	370.9
methylsulfonyl	CC(C)CCCCCS(C)(=O)=O	[CH2]C(C)C + [CH2]CCCS(C)(=O)=O	372.5

Proton affinity:

substituent	molecule	product	proton affinity (kJ/mol)
methylsulfonyl	CCOC(=O)CS(C)(=O)=O	CCOC(=[OH+])CS(C)(=O)=O	842.8
ethyl	CCCC(=O)OCC	CCCC(=[OH+])OCC	846.0
peroxycarboxy	CCOC(=O)CC(=O)OO	CCOC(=[OH+])CC(=O)OO	848.0
benzyl	CCOC(=O)CCc1ccccc1	CCOC(=[OH+])CCc1ccccc1	875.2
amino	CCOC(=O)CN	CCOC(=[OH+])CN	880.9